**Conformers (computed, gas phase, atoms numbered as in the SMILES, hydrogens last, machine-learned potential, ±0.1 kcal/mol)**

**Oc1cnc(C2CC2)nc1**

conformer	shape	ΔE (kcal/mol)
1	H11-O1-C2-C3 179°; N4-C5-C6-C7 -145°	0.00
2	H11-O1-C2-C3 -180°; N4-C5-C6-C7 -55°	4.39

**Sc1cnc(S)nc1**

conformer	shape	ΔE (kcal/mol)
1	H9-S1-C2-C3 -91°; N4-C5-S6-H11 -180°	0.00
2	H9-S1-C2-C3 149°; N4-C5-S6-H11 0°	0.26

**Sc1ncc(Cc2ccccc2)cn1**

conformer	shape	ΔE (kcal/mol)
1	H15-S1-C2-N3 -180°; C4-C5-C6-C7 -123°; C5-C6-C7-C8 -112°	0.00
2	H15-S1-C2-N3 -179°; C4-C5-C6-C7 131°; C5-C6-C7-C8 128°	0.01
3	H15-S1-C2-N3 -180°; C4-C5-C6-C7 -59°; C5-C6-C7-C8 -67°	0.03